Distorted molecules: calculated positions (Å) and forces (eV/Å, ±0.009); atoms in the order of the SMILES, hydrogens last

# O=C(O)Cc1cc(-c2ccncc2)no1

Energy above the relaxed shape: 10.56 eV

23
positions, forces
O 1.07 2.32 2.70 -5.99 1.11 1.57
C -0.18 2.60 2.99 4.53 -5.06 -7.22
O -0.64 3.40 3.75 2.30 8.40 8.25
C -1.75 2.19 2.36 12.63 -12.22 3.03
C -1.18 1.19 1.06 -4.43 -1.09 1.06
C -0.11 0.62 0.39 8.02 6.87 10.30
C -0.49 -0.18 -0.49 -2.17 -8.39 -6.82
C 0.21 -1.34 -1.29 -0.51 5.75 0.63
C 1.60 -1.36 -1.15 -0.75 -0.50 2.71
C 2.13 -2.29 -1.93 5.57 -0.40 -3.44
N 1.61 -2.74 -3.12 5.90 -2.50 1.53
C 0.40 -2.66 -3.23 -7.55 3.01 -0.47
C -0.39 -1.76 -2.43 5.98 -3.03 1.53
N -1.74 -0.32 -0.60 -5.51 0.24 0.89
O -2.41 0.59 0.58 5.16 0.25 -2.12
H 0.27 4.01 4.30 -3.34 -2.46 -2.03
H -2.05 2.81 1.81 -5.76 9.88 -6.47
H -1.93 1.47 3.07 -2.19 -0.52 1.02
H 1.10 0.54 0.87 -3.92 1.05 -1.56
H 2.17 -0.89 -0.29 -0.92 -0.70 -1.27
H 3.27 -2.47 -1.98 -1.80 0.26 0.73
H -0.24 -3.01 -4.02 0.86 -0.72 -0.89
H -1.31 -1.79 -2.70 -6.11 0.78 -0.96

# CO[C@@](O)(COC(C)=O)c1ccc(N)cc1

Energy above the relaxed shape: 1.71 eV

31
positions, forces
C -1.79 -1.80 0.03 0.81 -1.54 -0.53
O -0.60 -1.43 0.66 0.23 1.85 0.31
C -0.42 0.00 0.62 2.98 -0.08 -1.16
O -1.37 0.74 1.22 -1.98 0.30 0.09
C 0.89 0.26 1.40 0.73 0.99 -1.54
O 0.66 0.00 2.75 1.56 -2.12 1.01
C 1.38 -1.19 3.23 -3.88 2.67 0.51
C 0.85 -1.46 4.58 -1.20 -3.18 -0.77
O 2.09 -1.82 2.57 2.08 -1.33 -1.47
C -0.23 0.51 -0.85 0.47 -2.48 1.81
C -0.84 1.63 -1.27 -1.28 1.04 1.96
C -0.69 2.08 -2.52 -0.26 4.15 -3.17
C 0.19 1.48 -3.39 0.83 -2.87 -3.12
N 0.32 1.87 -4.82 -2.72 -0.77 3.83
C 0.78 0.20 -3.05 -2.34 2.87 3.46
C 0.58 -0.24 -1.72 0.29 -0.01 -0.60
H -2.64 -1.40 0.49 -1.21 0.99 0.46
H -1.75 -1.64 -1.05 -0.15 0.15 0.03
H -1.81 -2.86 0.23 -0.28 -0.64 -0.29
H -1.37 0.52 2.16 0.12 -0.05 0.33
H 1.73 -0.37 0.95 -0.90 0.89 0.78
H 1.11 1.38 1.35 -0.11 -1.51 -0.36
H 0.94 -0.65 5.19 0.05 2.62 1.84
H -0.21 -1.84 4.58 0.88 0.85 -0.48
H 1.37 -2.29 5.02 0.70 -0.34 0.17
H -1.46 2.25 -0.62 0.06 -0.48 0.18
H -1.18 3.13 -2.84 1.04 -2.58 0.63
H 1.15 1.54 -5.16 2.52 -0.69 -1.15
H 0.22 2.84 -4.87 0.04 1.67 -0.53
H 1.34 -0.40 -3.66 1.39 -1.08 -1.90
H 1.05 -1.18 -1.35 -0.47 0.72 -0.35

# C=C(C)CO[SiH2][Si](C)(C)C

Energy above the relaxed shape: 5.50 eV

28
positions, forces
C -3.14 -2.51 -0.38 4.14 -1.40 1.47
C -2.41 -1.99 0.70 0.43 -4.39 -3.79
C -2.98 -1.05 1.62 -1.93 3.28 -6.15
C -0.93 -2.45 0.84 -5.15 8.57 -5.96
O -0.22 -0.94 0.63 -1.04 -5.85 5.53
Si 0.01 -0.27 -0.70 -0.92 3.30 -6.02
Si 1.75 1.25 -0.37 -1.96 1.27 -3.59
C 3.28 0.41 -0.14 1.00 -5.64 0.79
C 1.21 2.41 0.88 7.92 -0.94 3.69
C 1.94 2.37 -1.89 -3.23 -1.45 -1.87
H -2.61 -3.31 -1.06 -1.10 1.75 1.18
H -4.19 -2.45 -0.47 -1.09 0.54 -0.19
H -2.52 -0.10 1.33 0.13 0.08 0.78
H -4.02 -0.90 1.24 0.42 -0.19 1.12
H -2.87 -1.27 2.56 0.43 -1.09 5.70
H -0.68 -2.60 1.71 2.69 -1.91 8.39
H -0.66 -3.05 0.09 1.47 -2.41 -2.81
H 0.11 -1.18 -1.93 0.24 0.21 0.68
H -1.32 0.54 -1.09 1.19 -0.52 0.24
H 4.06 1.09 0.04 1.57 0.97 0.36
H 3.09 -0.23 0.93 0.89 1.38 -2.83
H 3.69 -0.41 -1.06 -1.49 2.51 2.90
H 2.05 3.24 1.23 -1.83 -2.02 -1.20
H 1.23 1.75 1.76 -0.55 0.31 0.45
H 0.38 2.89 0.83 -5.65 2.84 -0.67
H 2.60 3.13 -1.81 3.09 2.34 0.87
H 1.10 3.02 -2.29 -0.05 -1.06 1.02
H 2.19 1.86 -2.81 0.39 -0.48 -0.08

# CN(/C=C\Cl)CP(C)C

Energy above the relaxed shape: 10.07 eV

22
positions, forces
C 1.22 -1.25 -1.60 -3.99 -0.29 -5.57
N 1.18 -0.54 -0.46 -0.68 5.10 4.53
C 1.47 -0.90 0.80 1.14 -7.70 3.63
C 1.69 -2.45 1.35 -0.81 7.80 -12.16
Cl 1.58 -3.65 0.13 0.06 -0.92 0.96
C 0.52 0.94 -0.45 -0.66 -7.56 -8.89
P -1.25 0.72 -0.67 -1.47 -1.58 1.18
C -1.63 2.50 -0.53 -4.28 -1.66 9.33
C -1.69 -0.10 1.11 -4.88 25.53 -5.91
H 0.21 -2.03 -1.84 2.16 2.64 0.47
H 1.95 -1.95 -1.73 2.39 -1.35 0.31
H 1.37 -0.44 -2.48 -0.73 -1.99 1.49
H 1.54 -0.28 1.71 -0.31 0.34 -1.32
H 1.66 -2.48 2.27 -0.03 -1.33 8.88
H 0.86 1.26 -1.43 0.34 1.12 0.70
H 0.67 1.36 0.37 2.39 4.11 7.13
H -2.99 2.69 -0.34 3.40 -1.23 -0.16
H -1.77 2.90 -1.40 0.72 3.34 -5.61
H -1.34 3.05 0.51 -0.01 -0.82 -3.07
H -1.50 -0.83 1.39 6.38 -21.20 6.80
H -2.77 0.02 1.29 0.12 0.25 -0.44
H -1.21 0.78 1.97 -1.24 -2.60 -2.29